Computed bond lengths and angles (gas phase, atoms numbered as in the SMILES, hydrogens last)

C[C@@H]1CCCc2ccc(C(=O)O)cc21

{"bond": "C1-C2", "length_angstrom": 1.531}
{"bond": "C2-C3", "length_angstrom": 1.528}
{"bond": "C3-C4", "length_angstrom": 1.523}
{"bond": "C4-C5", "length_angstrom": 1.521}
{"bond": "C5-C6", "length_angstrom": 1.509}
{"bond": "C6:C7", "length_angstrom": 1.399}
{"bond": "C7:C8", "length_angstrom": 1.384}
{"bond": "C8:C9", "length_angstrom": 1.396}
{"bond": "C9-C10", "length_angstrom": 1.480}
{"bond": "C10=O11", "length_angstrom": 1.206}
{"bond": "C10-O12", "length_angstrom": 1.351}
{"bond": "C9:C13", "length_angstrom": 1.389}
{"bond": "C13:C14", "length_angstrom": 1.394}
{"bond": "C14-C2", "length_angstrom": 1.515}
{"bond": "C14:C6", "length_angstrom": 1.400}

{"angle": "C1-C2-C3", "value_degrees": 111.6}
{"angle": "C1-C2-C14", "value_degrees": 110.3}
{"angle": "C3-C2-C14", "value_degrees": 111.6}
{"angle": "C2-C3-C4", "value_degrees": 111.3}
{"angle": "C3-C4-C5", "value_degrees": 109.7}
{"angle": "C4-C5-C6", "value_degrees": 112.9}
{"angle": "C5-C6-C7", "value_degrees": 119.1}
{"angle": "C5-C6-C14", "value_degrees": 121.6}
{"angle": "C7-C6-C14", "value_degrees": 119.3}
{"angle": "C6-C7-C8", "value_degrees": 121.6}
{"angle": "C7-C8-C9", "value_degrees": 119.1}
{"angle": "C8-C9-C10", "value_degrees": 122.1}
{"angle": "C8-C9-C13", "value_degrees": 119.7}
{"angle": "C10-C9-C13", "value_degrees": 118.1}

COC(=O)OC[C@@H]1CO1

{"bond": "C1-O2", "length_angstrom": 1.432}
{"bond": "O2-C3", "length_angstrom": 1.329}
{"bond": "C3=O4", "length_angstrom": 1.203}
{"bond": "C3-O5", "length_angstrom": 1.334}
{"bond": "O5-C6", "length_angstrom": 1.435}
{"bond": "C6-C7", "length_angstrom": 1.500}
{"bond": "C7-C8", "length_angstrom": 1.460}
{"bond": "C8-O9", "length_angstrom": 1.434}
{"bond": "O9-C7", "length_angstrom": 1.425}

{"angle": "C1-O2-C3", "value_degrees": 113.7}
{"angle": "O2-C3-O4", "value_degrees": 125.8}
{"angle": "O2-C3-O5", "value_degrees": 107.9}
{"angle": "O4-C3-O5", "value_degrees": 126.3}
{"angle": "C3-O5-C6", "value_degrees": 115.0}
{"angle": "O5-C6-C7", "value_degrees": 110.5}
{"angle": "C6-C7-C8", "value_degrees": 120.7}
{"angle": "C6-C7-O9", "value_degrees": 114.0}
{"angle": "C8-C7-O9", "value_degrees": 59.6}
{"angle": "C7-C8-O9", "value_degrees": 59.0}
{"angle": "C8-O9-C7", "value_degrees": 61.4}

COP(=O)(CC(=O)OCN(C)C)OC

{"bond": "C1-O2", "length_angstrom": 1.436}
{"bond": "O2-P3", "length_angstrom": 1.583}
{"bond": "P3=O4", "length_angstrom": 1.460}
{"bond": "P3-C5", "length_angstrom": 1.802}
{"bond": "C5-C6", "length_angstrom": 1.505}
{"bond": "C6=O7", "length_angstrom": 1.206}
{"bond": "C6-O8", "length_angstrom": 1.335}
{"bond": "O8-C9", "length_angstrom": 1.474}
{"bond": "C9-N10", "length_angstrom": 1.410}
{"bond": "N10-C11", "length_angstrom": 1.454}
{"bond": "N10-C12", "length_angstrom": 1.455}
{"bond": "P3-O13", "length_angstrom": 1.574}
{"bond": "O13-C14", "length_angstrom": 1.436}

{"angle": "C1-O2-P3", "value_degrees": 118.9}
{"angle": "O2-P3-O4", "value_degrees": 114.9}
{"angle": "O2-P3-C5", "value_degrees": 106.5}
{"angle": "O2-P3-O13", "value_degrees": 101.1}
{"angle": "O4-P3-C5", "value_degrees": 113.4}
{"angle": "O4-P3-O13", "value_degrees": 117.3}
{"angle": "C5-P3-O13", "value_degrees": 102.0}
{"angle": "P3-C5-C6", "value_degrees": 113.0}
{"angle": "C5-C6-O7", "value_degrees": 123.4}
{"angle": "C5-C6-O8", "value_degrees": 111.3}
{"angle": "O7-C6-O8", "value_degrees": 125.3}
{"angle": "C6-O8-C9", "value_degrees": 116.9}
{"angle": "O8-C9-N10", "value_degrees": 113.2}
{"angle": "C9-N10-C11", "value_degrees": 113.6}

CCCNC(=O)[C@@H](N)C(F)F

{"bond": "C1-C2", "length_angstrom": 1.521}
{"bond": "C2-C3", "length_angstrom": 1.523}
{"bond": "C3-N4", "length_angstrom": 1.451}
{"bond": "N4-C5", "length_angstrom": 1.342}
{"bond": "C5=O6", "length_angstrom": 1.222}
{"bond": "C5-C7", "length_angstrom": 1.530}
{"bond": "C7-N8", "length_angstrom": 1.453}
{"bond": "C7-C9", "length_angstrom": 1.517}
{"bond": "C9-F10", "length_angstrom": 1.360}
{"bond": "C9-F11", "length_angstrom": 1.363}

{"angle": "C1-C2-C3", "value_degrees": 112.8}
{"angle": "C2-C3-N4", "value_degrees": 112.7}
{"angle": "C3-N4-C5", "value_degrees": 121.5}
{"angle": "N4-C5-O6", "value_degrees": 124.7}
{"angle": "N4-C5-C7", "value_degrees": 114.9}
{"angle": "O6-C5-C7", "value_degrees": 120.4}
{"angle": "C5-C7-N8", "value_degrees": 112.9}
{"angle": "C5-C7-C9", "value_degrees": 108.4}
{"angle": "N8-C7-C9", "value_degrees": 113.5}
{"angle": "C7-C9-F10", "value_degrees": 109.3}
{"angle": "C7-C9-F11", "value_degrees": 109.1}
{"angle": "F10-C9-F11", "value_degrees": 106.6}